Reaction enthalpies from bond strengths (calculated, gas phase, 298.15 K, bond dissociation enthalpies in kcal/mol, from a machine-learned potential, ±0.5 kcal/mol):

NC(CC=O)C[N+](=O)[O-] + CCl → CN + O=CCC(Cl)C[N+](=O)[O-]
Broken: N-C in NC(CC=O)C[N+](=O)[O-] 86.9, C-Cl in CCl 83.6
Formed: N-C in CN 84.2, C-Cl in O=CCC(Cl)C[N+](=O)[O-] 82.1
ΔH = 170.5 - 166.3 = 4.2 kcal/mol